Bonds broken and formed (calculated, gas phase, 298.15 K, bond dissociation enthalpies in kJ/mol, ±2 kJ/mol):

C#CC1CC(SC)CO1 + hydrogen bromide, Br -> CSC1COC(Br)C1 + acetylene, C#C
Broken: C-C in C#CC1CC(SC)CO1 492.9, Br-H in hydrogen bromide, Br 364.7
Formed: C-Br in CSC1COC(Br)C1 290.2, C-H in acetylene, C#C 557.2
ΔH = 857.6 - 847.4 = 10.2 kJ/mol